# Tautomers, calculated (isolated molecules, 298.15 K, ±1.4 to 4 kJ/mol)

| tautomer A | tautomer B | ΔH (A to B) (kJ/mol) | ΔG (A to B) (kJ/mol) | B at equilibrium (%) |
| --- | --- | --- | --- | --- |
| O=Cc1ccc(Oc2nnc(C(=O)Nc3cccnc3)s2)cc1 | O=Cc1ccc(Oc2nnc(C(O)=Nc3cccnc3)s2)cc1 | 50 | 51 | <1 |
| O=Cc1cccc(CCCc2[nH]nc3c2OC(O)NCC3)c1 | O=Cc1cccc(CCCc2n[nH]c3c2OC(O)NCC3)c1 | -10 | -6 | 93 |
| O=Cc1cn[nH]c1 | O=CC1C=NN=C1 | 118 | 115 | <1 |
| O=Cc1cn[nH]c1 | OC=C1C=NN=C1 | 109 | 109 | <1 |
| O=Cc1cn[nH]n1 | O=CC1C=NN=N1 | 133 | 129 | <1 |
| O=Cc1cn[nH]n1 | O=Cc1c[nH]nn1 | 11 | 11 | 1 |
| O=Cc1cn[nH]n1 | O=Cc1cnn[nH]1 | 13 | 13 | <1 |
| O=Cc1cn[nH]n1 | OC=C1C=NN=N1 | 98 | 98 | <1 |
| O=Cc1cnn[nH]1 | O=CC1C=NN=N1 | 120 | 116 | <1 |
| O=Cc1cnn[nH]1 | O=Cc1cn[nH]n1 | -13 | -13 | >99 |
| O=Cc1cnn[nH]1 | OC=C1C=NN=N1 | 85 | 85 | <1 |
| O=Cc1cnn[nH]1 | O=Cc1c[nH]nn1 | -2 | -2 | 70 |
| O=Cc1cnnnc1S | O=CC1C=NN=NC1=S | 128 | 124 | <1 |
| O=Cc1cnnnc1S | O=Cc1cnn[nH]c1=S | -13 | -15 | >99 |
| O=Cc1cnnnc1S | OC=C1C=NN=NC1=S | 50 | 52 | <1 |
| O=Cc1cnnnc1S | O=Cc1c[nH]nnc1=S | 18 | 16 | <1 |